**Calculated reaction thermochemistry (isolated molecules, 298.15 K, machine-learned potential, ±3 kJ/mol)**

reaction	ΔH (kJ/mol)
COCOC(=O)NCN(C)C + water, O → CN(C)CN + COCOC(=O)O	35.1
COCOC(=O)NCN(C)C + water, O → CN(C)CNC(=O)O + COCO	3.6
COCOC(=O)NCN(C)C + chlorine, ClCl → COC(Cl)OC(=O)NCN(C)C + hydrogen chloride, Cl	-132.8
COCOC(=O)NCN(C)C + chlorine, ClCl → COCOC(=O)NC(Cl)N(C)C + hydrogen chloride, Cl	-136.6
NC(=O)C1CCCCC1C=O + methane, C → CC1CCCCC1C=O + formamide, NC=O	41.1
NC(=O)C1CCCCC1C=O + methylamine, CN → CN=CC1CCCCC1C(N)=O + water, O	-22.8
NC(=O)C1CCCCC1C=O + chlorine, ClCl → NC(=O)C1CCCCC1(Cl)C=O + hydrogen chloride, Cl	-120.7
NC(=O)C1CCCCC1C=O + water, O → NC(=O)C1CCCCC1C(O)O	-34.9
NC(=O)C1CCCCC1C=O + water, O → ammonia, N + O=CC1CCCCC1C(=O)O	6.2
NC(=O)C1CCCCC1C=O + methane, C → formaldehyde, C=O + CC1CCCCC1C(N)=O	47.2
NC(=O)C1CCCCC1C=O + chlorine, ClCl → NC(=O)C1CCCC(Cl)C1C=O + hydrogen chloride, Cl	-129.6
NC(=O)C1CCCCC1C=O + hydrogen peroxide, OO → NC(=O)C1CCCCC1C(=O)O + water, O	-370.5
SC=CC=NCl + bromine, BrBr → SC(Br)C(Br)C=NCl	-76.3
SC=CC=NCl + hydrogen bromide, Br → SC(Br)CC=NCl	-38.4
SC=CC=NCl + hydrogen, [H][H] → SCCC=NCl	-103.3
SC=CC=NCl + water, O → OC(S)CC=NCl	-28.0
SC=CC=NCl + hydrogen chloride, Cl → SC(Cl)CC=NCl	-30.4
SC=CC=NCl + hydrogen, [H][H] → SC=CCNCl	-56.9
SC=CC=NCl + 1,3-butadiene, C=CC=C → SC1CC=CCC1C=NCl	-147.3
SC=CC=NCl + methane, C → C=CS + CC=NCl	34.0